Computed effects of one substituent (isolated molecules, 298.15 K, ±0.02 eV)

Bond dissociation enthalpy:

substituent: molecule; product; bond dissociation enthalpy (eV)
- cyanomethyl: C=CC(OC(=O)CCC#N)C1CCC1; C=C[CH]C1CCC1 + N#CCCC([O])=O; 3.386
- 4-methylphenyl: C=CC(OC(=O)Cc1ccc(C)cc1)C1CCC1; C=C[CH]C1CCC1 + Cc1ccc(CC([O])=O)cc1; 3.351
- H: C=CC(OC(C)=O)C1CCC1; C=C[CH]C1CCC1 + CC([O])=O; 3.272
- phenoxy: C=CC(OC(=O)COc1ccccc1)C1CCC1; C=C[CH]C1CCC1 + [O]C(=O)COc1ccccc1; 3.404
- acetyl: C=CC(OC(=O)CC(C)=O)C1CCC1; C=C[CH]C1CCC1 + CC(=O)CC([O])=O; 3.359
- nitro: C=CC(OC(=O)C[N+](=O)[O-])C1CCC1; C=C[CH]C1CCC1 + [O]C(=O)C[N+](=O)[O-]; 3.491
- ethyl: C=CC(OC(=O)CCC)C1CCC1; C=C[CH]C1CCC1 + CCCC([O])=O; 3.285
- benzyl: C=CC(OC(=O)CCc1ccccc1)C1CCC1; C=C[CH]C1CCC1 + [O]C(=O)CCc1ccccc1; 3.362

Deprotonation enthalpy:

substituent: molecule; product; deprotonation enthalpy (eV)
- fluoro: COC(=O)CC(F)F; COC(=O)[CH-]C(F)F; 15.346
- methoxy: COC(=O)CC(F)OC; COC(=O)[CH-]C(F)OC; 15.638
- acetamido: COC(=O)CC(F)NC(C)=O; COC(=O)[CH-]C(F)NC(C)=O; 15.202
- H: COC(=O)CCF; COC(=O)[CH-]CF; 15.618
- difluoromethyl: COC(=O)CC(F)C(F)F; COC(=O)[CH-]C(F)C(F)F; 15.297
- hydroxymethyl: COC(=O)CC(F)CO; COC(=O)[CH-]C(F)CO; 15.360
- mercapto: COC(=O)CC(F)S; COC(=O)[CH-]C(F)S; 15.344

Proton affinity:

substituent: molecule; product; proton affinity (eV)
- dihydroxyboryl: N#Cc1ccc(CPB(O)O)cc1; N#Cc1ccc(C[PH2+]B(O)O)cc1; 9.236
- 4-methylphenyl: Cc1ccc(PCc2ccc(C#N)cc2)cc1; Cc1ccc([PH2+]Cc2ccc(C#N)cc2)cc1; 9.430
- chloro: N#Cc1ccc(CPCl)cc1; N#Cc1ccc(C[PH2+]Cl)cc1; 8.572
- benzyl: N#Cc1ccc(CPCc2ccccc2)cc1; N#Cc1ccc(C[PH2+]Cc2ccccc2)cc1; 9.394
- dimethylphosphino: CP(C)PCc1ccc(C#N)cc1; CP(C)[PH2+]Cc1ccc(C#N)cc1; 9.272
- cyclobutyl: N#Cc1ccc(CPC2CCC2)cc1; N#Cc1ccc(C[PH2+]C2CCC2)cc1; 9.443
- H: N#Cc1ccc(CP)cc1; N#Cc1ccc(C[PH3+])cc1; 8.695
- isopropenyl: C=C(C)PCc1ccc(C#N)cc1; C=C(C)[PH2+]Cc1ccc(C#N)cc1; 9.274
- carboxy: N#Cc1ccc(CPC(=O)O)cc1; N#Cc1ccc(C[PH2+]C(=O)O)cc1; 8.492
- 4-aminophenyl: N#Cc1ccc(CPc2ccc(N)cc2)cc1; N#Cc1ccc(C[PH2+]c2ccc(N)cc2)cc1; 9.623